# Enthalpies of isomers (calculated, gas phase, 298.15 K)

## C13H21BN4O5 (±0.3 kcal/mol)

isomer	ΔH relative to the lowest isomer listed (kcal/mol)
O=C(Nc1ncc(O[C@@H]2CCNC2)[nH]1)[C@@H]1CCOC[C@H]1B(O)O	4.8
O=C(Nc1ncc(O[C@@H]2CCNC2)[nH]1)[C@H]1CCOC[C@@H]1B(O)O	1.0
O=C(Nc1ncc(O[C@@H]2CCNC2)[nH]1)[C@@H]1CCOC[C@@H]1B(O)O	0.3
O=C(Nc1ncc(O[C@@H]2CCNC2)[nH]1)[C@H]1CCOC[C@H]1B(O)O	0.0

## C18H29N3O3 (±1 kcal/mol)

isomer	ΔH relative to the lowest isomer listed (kcal/mol)
N#CN1CCC[C@@](OC2CCCCC2)(C(=O)NC2(CCO)CC2)C1	43.1
CCOC1(OC(=O)[C@@H](N)c2ncncc2C(C)C)CCCCCC1	12.6
CC(=O)C[C@@](C)(CC(C)(C)C)c1nccc(OCCNC(C)=O)n1	0.0

## C9H18N2 (±0.2 kcal/mol)

isomer	ΔH relative to the lowest isomer listed (kcal/mol)
C1CC[C@@H]2CNCN[C@@H]2CC1	0.9
C1CC[C@@H]2CNCN[C@H]2CC1	0.0

## C4H3FN2 (±0.3 kcal/mol)

isomer	ΔH relative to the lowest isomer listed (kcal/mol)
N#CC[C@@H](F)C#N	18.9
Fc1cnccn1	6.2
Fc1ccncn1	0.0